Computed reaction thermochemistry (gas phase, 298.15 K, ±3 kJ/mol)

{"reaction": "C=CCC1C=CCCC1Oc1ccccc1 + bromine, BrBr = C=CCC1C(Oc2ccccc2)CCC(Br)C1Br", "type": "addition of bromine to the C=C bond", "delta_h_kj_per_mol": -121}
{"reaction": "C=CCC1C=CCCC1Oc1ccccc1 + chlorine, ClCl = C=CCC1C=CCCC1Oc1ccccc1Cl + hydrogen chloride, Cl", "type": "chlorination of the aromatic ring", "delta_h_kj_per_mol": -117}
{"reaction": "C=CCC1CCC=CC1CCl + water, O = CC(O)CC1CCC=CC1CCl", "type": "addition of water to the C=C bond", "delta_h_kj_per_mol": -49}
{"reaction": "C=CCC1CCC=CC1CCl + hydrogen bromide, Br = CC(Br)CC1CCC=CC1CCl", "type": "addition of hydrogen bromide to the C=C bond", "delta_h_kj_per_mol": -82}
{"reaction": "C=CCC1CCC=CC1OC(F)(F)F + hydrogen chloride, Cl = CC(Cl)CC1CCC=CC1OC(F)(F)F", "type": "addition of hydrogen chloride to the C=C bond", "delta_h_kj_per_mol": -72}
{"reaction": "C=CCC1CCC=CC1OC(F)(F)F + hydrogen, [H][H] = C=CCC1CCCCC1OC(F)(F)F", "type": "hydrogenation of the C=C bond", "delta_h_kj_per_mol": -124}